Enthalpies of homolysis of CC(=O)Nc1ncns1 (computed, isolated molecules, 298.15 K, machine-learned potential, ±0.5 kcal/mol):

{"bond": "C-N", "radicals_formed": "CC([NH])=O + [c]1ncns1", "enthalpy_of_homolysis_kcal_per_mol": 116.2}
{"bond": "C-H", "radicals_formed": "CC(=O)Nc1n[c]ns1 + hydrogen atom ([H])", "enthalpy_of_homolysis_kcal_per_mol": 113.0}
{"bond": "N-H", "radicals_formed": "CC(=O)[N]c1ncns1 + hydrogen atom ([H])", "enthalpy_of_homolysis_kcal_per_mol": 101.9}
{"bond": "C-H", "radicals_formed": "[CH2]C(=O)Nc1ncns1 + hydrogen atom ([H])", "enthalpy_of_homolysis_kcal_per_mol": 97.9}
{"bond": "C-C", "radicals_formed": "methyl radical ([CH3]) + O=[C]Nc1ncns1", "enthalpy_of_homolysis_kcal_per_mol": 92.2}
{"bond": "C-N", "radicals_formed": "acetyl radical (C[C]=O) + [NH]c1ncns1", "enthalpy_of_homolysis_kcal_per_mol": 87.7}